Calculated geometry (isolated molecules, Å, at the energy minimum):

42
C14H20N4O3S
H 2.095 1.935 2.456
H 2.725 -1.233 -4.541
C -2.717 -2.550 0.207
C -1.760 0.348 0.980
H 1.196 -0.782 0.159
H -0.701 1.001 2.744
N -3.898 -1.984 0.222
C 2.973 1.393 0.508
C 3.199 -1.271 -3.567
N -2.789 2.501 1.856
H 3.923 0.879 0.634
H -2.387 -0.210 -0.988
N -4.454 -4.069 0.781
N -4.864 -2.875 0.552
H -0.470 1.134 -1.513
H -2.505 -0.230 1.533
H -0.183 -0.560 2.150
O -0.439 -2.548 -0.253
H 1.960 1.678 -1.420
H -1.745 2.326 0.082
C -1.497 -0.373 -0.372
C 0.652 1.063 1.046
C -2.407 1.714 0.696
H -3.421 1.981 2.450
S -2.800 -4.197 0.599
C 2.023 1.154 1.700
H 2.253 0.200 2.182
H 0.364 2.069 0.714
H 4.263 -1.067 -3.649
H 3.058 -2.245 -3.107
C -0.254 0.139 -1.115
C -1.433 -1.862 -0.153
C 0.946 0.225 -0.190
H -3.306 1.538 0.102
C -0.487 0.442 1.831
H -0.046 -0.507 -1.968
H -1.985 2.746 2.417
O 2.557 -0.257 -2.786
C 2.233 0.865 -0.744
C 3.023 -0.147 -1.528
O 3.925 -0.823 -1.100
H 3.180 2.456 0.392
SMILES: COC(=O)[C@@H]1CC[C@@H]2C[C@@H](CN)[C@H](C(=O)c3nnns3)C[C@H]21